Reaction enthalpies from bond strengths (calculated, isolated molecules, 298.15 K, bond dissociation enthalpies in kcal/mol, ±0.5 kcal/mol)

FC(F)(F)c1ccc(C2CC2CCl)cc1 + C → CC(Cl)C1CC1c1ccc(C(F)(F)F)cc1 + [H][H]
Broken: C-H in FC(F)(F)c1ccc(C2CC2CCl)cc1 94.7, C-H in C 104.7
Formed: C-C in CC(Cl)C1CC1c1ccc(C(F)(F)F)cc1 86.0, H-H in [H][H] 104.1
ΔH = 199.4 - 190.1 = 9.3 kcal/mol

FC(F)C1CC1 + Cl → FC(F)(Cl)C1CC1 + [H][H]
Broken: C-H in FC(F)C1CC1 100.3, Cl-H in Cl 103.0
Formed: C-Cl in FC(F)(Cl)C1CC1 85.5, H-H in [H][H] 104.1
ΔH = 203.3 - 189.6 = 13.7 kcal/mol

FC(F)C1CC1CCl + Br → ClCBr + FC(F)C1CC1
Broken: C-C in FC(F)C1CC1CCl 98.1, Br-H in Br 87.2
Formed: C-Br in ClCBr 64.6, C-H in FC(F)C1CC1 109.4
ΔH = 185.3 - 174.0 = 11.3 kcal/mol